# Computed enthalpies of isomers (isolated molecules, 298.15 K)

## C7H10O3S (±0.2 kcal/mol)

isomer: relative enthalpy (kcal/mol)
- C=C[C@H](OC(C)=O)S/C=C\O: 0.0
- C=C[C@H](OC(C)=O)S/C=C/O: 4.1

## C6H10O3 (±0.19 kcal/mol)

- O=C[C@H]1CCC[C@H](O)O1: 0.0
- O=C[C@H]1CCC[C@@H](O)O1: 0.9

## C7H8O2 (±0.19 kcal/mol)

- C=C(/C=C/C=O)[C@H]1CO1: 0.0
- C=C(/C=C\C=O)[C@H]1CO1: 4.3

## C6H9BFNO2 (±0.2 kcal/mol)

- C=C(B(O)O)[C@]12N[C@H]1C[C@H]2F: 0.0
- C=C(B(O)O)[C@]12N[C@H]1C[C@@H]2F: 7.5

## C7H12O4 (±0.2 kcal/mol)

- COC(=O)[C@H](CO)C[C@@H]1CO1: 0.0
- COC(=O)[C@H](CO)C[C@H]1CO1: 0.8

## C7H12F3NO (±0.2 kcal/mol)

- CN(C)[C@H]1CO[C@H](C(F)(F)F)C1: 0.0
- CN(C)[C@H]1CO[C@@H](C(F)(F)F)C1: 0.0

## C6H10O2S (±0.19 kcal/mol)

- O=C(O)[C@H]1CCC[C@@H]1S: 0.0
- O=C(O)[C@H]1CCC[C@H]1S: 0.4

## C6H10O2S (±0.4 kcal/mol)

- O=C(O)C[C@H]1CC[C@@H]1S: 0.0
- CC(=O)[C@H]1CO[C@H](S)C1: 7.1